Computed bond lengths and angles (isolated molecules, atoms numbered as in the SMILES, hydrogens last)

**CC(=O)N[C@@H]1CCC[C@@H]1N(C)C(=O)[C@H]1C[C@H](S(N)(=O)=O)NS1**

| bond | length (Å) |
| --- | --- |
| C1-C2 | 1.508 |
| C2=O3 | 1.224 |
| C2-N4 | 1.356 |
| N4-C5 | 1.440 |
| C5-C6 | 1.525 |
| C6-C7 | 1.527 |
| C7-C8 | 1.529 |
| C8-C9 | 1.539 |
| C9-N10 | 1.461 |
| N10-C11 | 1.457 |
| N10-C12 | 1.347 |
| C12=O13 | 1.231 |
| C12-C14 | 1.524 |
| C14-C15 | 1.528 |
| C15-C16 | 1.528 |
| C16-S17 | 1.786 |
| S17-N18 | 1.628 |
| S17=O19 | 1.423 |
| S17=O20 | 1.428 |
| C16-N21 | 1.459 |
| N21-S22 | 1.720 |
| C9-C5 | 1.570 |
| S22-C14 | 1.854 |

| angle | value (degrees) |
| --- | --- |
| C1-C2-O3 | 121.9 |
| C1-C2-N4 | 115.9 |
| O3-C2-N4 | 122.2 |
| C2-N4-C5 | 120.0 |
| N4-C5-C6 | 113.1 |
| N4-C5-C9 | 115.5 |
| C6-C5-C9 | 105.4 |
| C5-C6-C7 | 103.2 |
| C6-C7-C8 | 103.4 |
| C7-C8-C9 | 104.4 |
| C8-C9-N10 | 114.2 |
| C8-C9-C5 | 105.6 |
| N10-C9-C5 | 115.7 |
| C9-N10-C11 | 115.1 |

**COCC[C@@H](N=O)c1ccc(C#N)cc1**

| bond | length (Å) |
| --- | --- |
| C1-O2 | 1.410 |
| O2-C3 | 1.410 |
| C3-C4 | 1.512 |
| C4-C5 | 1.532 |
| C5-N6 | 1.499 |
| N6=O7 | 1.205 |
| C5-C8 | 1.501 |
| C8:C9 | 1.396 |
| C9:C10 | 1.387 |
| C10:C11 | 1.396 |
| C11-C12 | 1.434 |
| C12#N13 | 1.158 |
| C11:C14 | 1.395 |
| C14:C15 | 1.387 |
| C15:C8 | 1.394 |

| angle | value (degrees) |
| --- | --- |
| C1-O2-C3 | 111.4 |
| O2-C3-C4 | 108.5 |
| C3-C4-C5 | 111.9 |
| C4-C5-N6 | 105.5 |
| C4-C5-C8 | 112.7 |
| N6-C5-C8 | 108.7 |
| C5-N6-O7 | 113.0 |
| C5-C8-C9 | 120.9 |
| C5-C8-C15 | 119.7 |
| C9-C8-C15 | 119.4 |
| C8-C9-C10 | 120.5 |
| C9-C10-C11 | 119.7 |
| C10-C11-C12 | 119.9 |
| C10-C11-C14 | 120.2 |

**C#C[C@@H]1C[C@@H]1/C=C\CCl**

| bond | length (Å) |
| --- | --- |
| C1#C2 | 1.206 |
| C2-C3 | 1.438 |
| C3-C4 | 1.505 |
| C4-C5 | 1.506 |
| C5-C6 | 1.471 |
| C6=C7 | 1.337 |
| C7-C8 | 1.486 |
| C8-Cl9 | 1.800 |
| C5-C3 | 1.525 |

| angle | value (degrees) |
| --- | --- |
| C1-C2-C3 | 179.6 |
| C2-C3-C4 | 119.5 |
| C2-C3-C5 | 120.2 |
| C4-C3-C5 | 59.6 |
| C3-C4-C5 | 60.9 |
| C4-C5-C6 | 119.1 |
| C4-C5-C3 | 59.5 |
| C6-C5-C3 | 119.3 |
| C5-C6-C7 | 126.8 |
| C6-C7-C8 | 125.7 |
| C7-C8-Cl9 | 110.7 |

**N#Cc1cccc(/C=C/CF)c1**

| bond | length (Å) |
| --- | --- |
| N1#C2 | 1.158 |
| C2-C3 | 1.435 |
| C3:C4 | 1.398 |
| C4:C5 | 1.386 |
| C5:C6 | 1.390 |
| C6:C7 | 1.398 |
| C7-C8 | 1.468 |
| C8=C9 | 1.334 |
| C9-C10 | 1.490 |
| C10-F11 | 1.381 |
| C7:C12 | 1.396 |
| C12:C3 | 1.392 |

| angle | value (degrees) |
| --- | --- |
| N1-C2-C3 | 179.8 |
| C2-C3-C4 | 119.7 |
| C2-C3-C12 | 119.4 |
| C4-C3-C12 | 120.9 |
| C3-C4-C5 | 119.0 |
| C4-C5-C6 | 120.2 |
| C5-C6-C7 | 121.4 |
| C6-C7-C8 | 118.8 |
| C6-C7-C12 | 118.3 |
| C8-C7-C12 | 122.9 |
| C7-C8-C9 | 126.0 |
| C8-C9-C10 | 123.7 |
| C9-C10-F11 | 111.4 |
| C7-C12-C3 | 120.3 |

**CC(=O)CC(=O)c1cccc(C(=O)O)c1**

| bond | length (Å) |
| --- | --- |
| C1-C2 | 1.502 |
| C2=O3 | 1.210 |
| C2-C4 | 1.525 |
| C4-C5 | 1.522 |
| C5=O6 | 1.214 |
| C5-C7 | 1.491 |
| C7:C8 | 1.396 |
| C8:C9 | 1.392 |
| C9:C10 | 1.386 |
| C10:C11 | 1.397 |
| C11-C12 | 1.485 |
| C12=O13 | 1.205 |
| C12-O14 | 1.347 |
| C11:C15 | 1.388 |
| C15:C7 | 1.396 |

| angle | value (degrees) |
| --- | --- |
| C1-C2-O3 | 123.0 |
| C1-C2-C4 | 116.0 |
| O3-C2-C4 | 121.0 |
| C2-C4-C5 | 110.0 |
| C4-C5-O6 | 120.1 |
| C4-C5-C7 | 118.7 |
| O6-C5-C7 | 121.2 |
| C5-C7-C8 | 122.2 |
| C5-C7-C15 | 117.9 |
| C8-C7-C15 | 119.9 |
| C7-C8-C9 | 120.1 |
| C8-C9-C10 | 120.1 |
| C9-C10-C11 | 119.9 |
| C10-C11-C12 | 117.8 |

**CC(C)[SiH2]OCC(=O)O**

| bond | length (Å) |
| --- | --- |
| C1-C2 | 1.530 |
| C2-C3 | 1.531 |
| C2-Si4 | 1.861 |
| Si4-O5 | 1.654 |
| O5-C6 | 1.390 |
| C6-C7 | 1.511 |
| C7=O8 | 1.201 |
| C7-O9 | 1.344 |

| angle | value (degrees) |
| --- | --- |
| C1-C2-C3 | 111.0 |
| C1-C2-Si4 | 110.9 |
| C3-C2-Si4 | 109.7 |
| C2-Si4-O5 | 112.8 |
| Si4-O5-C6 | 125.4 |
| O5-C6-C7 | 112.5 |
| C6-C7-O8 | 125.2 |
| C6-C7-O9 | 111.0 |
| O8-C7-O9 | 123.8 |